## Calculated reaction thermochemistry (gas phase, 298.15 K, machine-learned potential, ±0.6 kcal/mol)

reaction	ΔH (kcal/mol)
Clc1nc(Br)co1 + chlorine (ClCl) → Clc1nc(Br)c(Cl)o1 + hydrogen chloride (Cl)	-24.4
Clc1nc(Br)co1 + hydrogen chloride (Cl) → Clc1coc(Cl)n1 + hydrogen bromide (Br)	0.9
Clc1nc(Br)co1 + nitric acid (O[N+](=O)[O-]) → O=[N+]([O-])c1oc(Cl)nc1Br + water (O)	-19.1
FC(F)(F)c1cocn1 + chlorine (ClCl) → FC(F)(F)c1ncoc1Cl + hydrogen chloride (Cl)	-22.4
FC(F)(F)c1cocn1 + chlorine (ClCl) → FC(F)(F)c1coc(Cl)n1 + hydrogen chloride (Cl)	-24.9
FC(F)(F)c1cocn1 + nitric acid (O[N+](=O)[O-]) → O=[N+]([O-])c1nc(C(F)(F)F)co1 + water (O)	-16.6
FC(F)(F)c1cocn1 + nitric acid (O[N+](=O)[O-]) → O=[N+]([O-])c1ocnc1C(F)(F)F + water (O)	-15.9
FC(F)(F)c1cocn1 + methane (C) → Cc1cocn1 + fluoroform (FC(F)F)	1.4
Fc1coc(Br)n1 + hydrogen chloride (Cl) → Fc1coc(Cl)n1 + hydrogen bromide (Br)	0.4
Fc1coc(Br)n1 + chlorine (ClCl) → Fc1nc(Br)oc1Cl + hydrogen chloride (Cl)	-23.4
Fc1coc(Br)n1 + nitric acid (O[N+](=O)[O-]) → O=[N+]([O-])c1oc(Br)nc1F + water (O)	-19.0